Calculated conformers (gas phase, atoms numbered as in the SMILES, hydrogens last, from a machine-learned potential, ±0.1 kcal/mol)

**C#C/C=C\CS**

conformer  shape                                energy above the lowest (kcal/mol)
1          C3-C4-C5-S6 113°; C4-C5-S6-H12 -61°  0.00
2          C3-C4-C5-S6 114°; C4-C5-S6-H12 66°   1.11
3          C3-C4-C5-S6 116°; C4-C5-S6-H12 163°  1.51

**CC(=O)N/C=C/CS**

conformer  shape                                                                      energy above the lowest (kcal/mol)
1          C1-C2-N4-C5 178°; C2-N4-C5-C6 -179°; C5-C6-C7-S8 117°; C6-C7-S8-H17 -58°   0.00
2          C1-C2-N4-C5 -178°; C2-N4-C5-C6 -177°; C5-C6-C7-S8 112°; C6-C7-S8-H17 163°  1.03
3          C1-C2-N4-C5 -178°; C2-N4-C5-C6 -178°; C5-C6-C7-S8 115°; C6-C7-S8-H17 65°   1.19
4          C1-C2-N4-C5 179°; C2-N4-C5-C6 -178°; C5-C6-C7-S8 114°; C6-C7-S8-H17 67°    1.20
5          C1-C2-N4-C5 0°; C2-N4-C5-C6 180°; C5-C6-C7-S8 -117°; C6-C7-S8-H17 57°      1.66

**CC(=O)N/C=C\CS**

conformer  shape                                                                      energy above the lowest (kcal/mol)
1          C1-C2-N4-C5 -173°; C2-N4-C5-C6 -175°; C5-C6-C7-S8 -61°; C6-C7-S8-H17 -46°  0.00
2          C1-C2-N4-C5 176°; C2-N4-C5-C6 176°; C5-C6-C7-S8 69°; C6-C7-S8-H17 -174°    0.32
3          C1-C2-N4-C5 178°; C2-N4-C5-C6 -178°; C5-C6-C7-S8 -109°; C6-C7-S8-H17 50°   1.27
4          C1-C2-N4-C5 4°; C2-N4-C5-C6 -173°; C5-C6-C7-S8 -65°; C6-C7-S8-H17 -45°     2.21
5          C1-C2-N4-C5 0°; C2-N4-C5-C6 180°; C5-C6-C7-S8 111°; C6-C7-S8-H17 -55°      2.58